**Computed geometry (isolated molecules, Å, at the energy minimum)**

25
C13H11F
H 0.04 1.36 3.18
H -3.61 -0.99 0.81
C -1.82 0.32 3.37
H 1.84 -2.22 -2.16
F -3.87 -0.83 3.37
H -0.31 -1.28 -3.00
H 0.26 -1.27 -0.58
H 0.90 2.16 0.97
C 0.49 1.24 0.55
C 0.45 -0.58 -2.66
C -2.82 -0.34 2.68
C 1.10 0.74 -0.53
C -2.79 -0.49 1.31
C 2.98 -0.46 -2.50
H 1.93 1.29 -0.95
C 0.78 -0.54 -1.19
C -1.71 0.03 0.61
H 4.90 0.64 -3.01
H 0.49 0.36 -3.20
C -0.66 0.68 1.27
H -1.69 -0.06 -0.47
C 4.00 0.13 -2.77
H -1.89 0.43 4.44
C 1.76 -1.15 -2.19
C -0.75 0.84 2.65
SMILES: C#C[C@@H]1C[C@@H]1/C=C\c1ccc(F)cc1

25
C13H11F
H -2.30 -4.00 2.12
C -3.44 -2.62 0.96
H -2.36 0.27 -0.37
H -0.23 -2.63 1.95
C 0.12 -0.32 0.68
C 2.17 1.90 -1.53
H -0.39 1.04 -0.84
H 2.40 1.10 0.51
C -2.32 -0.66 0.17
C -3.48 -1.42 0.26
C 0.37 0.71 -0.14
C -1.14 -2.29 1.48
C 4.77 1.76 -1.98
C -2.29 -3.06 1.58
C 3.58 1.82 -1.79
C 1.65 2.89 -0.53
C 1.64 1.43 -0.18
H -4.40 -1.10 -0.20
C -1.13 -1.09 0.77
H 0.70 3.36 -0.74
H 1.53 1.69 -2.38
H 5.81 1.70 -2.16
F -4.56 -3.35 1.05
H 2.39 3.52 -0.04
H 0.91 -0.65 1.35
SMILES: C#C[C@@H]1C[C@H]1/C=C/c1ccc(F)cc1